Computed electron affinities of radicals (isolated molecules, 298.15 K, ±0.5 kcal/mol)

radical: anion, electron affinity (kcal/mol)
CN(C)C=N[NH]: CN(C)C=N[NH-], 15.6
c1n[nH]c2c1CC[N]CC2: c1n[nH]c2c1CC[N-]CC2, 26.0
CC(=O)ON1CCC(C[NH])C1: CC(=O)ON1CCC(C[NH-])C1, 28.7
CC(=O)OCNC(=O)[CH]C1CC1: CC(=O)OCNC(=O)[CH-]C1CC1, 35.8
[CH2]C(=O)ON1CCC(CN)C1: [CH2-]C(=O)ON1CCC(CN)C1, 41.5
[CH2]C(=O)OCNC(=O)CC1CC1: [CH2-]C(=O)OCNC(=O)CC1CC1, 51.5
C=C(C)[C](C=O)C=CCF: C=C(C)[C-](C=O)C=CCF, 54.9
[CH2]C(=O)C=O: [CH2-]C(=O)C=O, 55.2
C1=C(c2ccccc2)[N]c2ccccc21: c1ccc(-c2cc3ccccc3[n-]2)cc1, 61.1
C1=N[N]C2=C1CCNCC2: c1n[n-]c2c1CCNCC2, 64.6
[C]#CCC1CCO1: [C-]#CCC1CCO1, 70.3
CC(=O)OC[N]C(=O)CC1CC1: CC(=O)OC[N-]C(=O)CC1CC1, 71.3